**Geometry and vibrations, calculated (isolated molecules, Å, at the energy minimum)**

C=CC[C@](N)(O)Cc1ccc(N)cc1, C11H16N2O

Harmonic vibrations (cm^-1): 39, 55, 80, 82, 98, 182, 194, 265, 279, 295, 331, 351, 370, 380, 394, 412, 426, 463, 483, 502, 524, 573, 629, 652, 675, 728, 796, 810, 838, 844, 863, 869, 917, 917, 934, 962, 965, 980, 1023, 1030, 1035, 1055, 1094, 1115, 1143, 1158, 1200, 1223, 1238, 1248, 1305, 1311, 1317, 1330, 1346, 1350, 1360, 1443, 1459, 1471, 1480, 1486, 1558, 1630, 1657, 1660, 1675, 1693, 3030, 3058, 3096, 3115, 3140, 3166, 3167, 3169, 3182, 3184, 3233, 3493, 3568, 3579, 3670, 3789
Zero-point energy: 675 kJ/mol
Entropy at 298.15 K (vibrations below 60 cm^-1 counted as 60): 491.7 J/(mol K)
Rotational constants (GHz): 1.746, 0.320, 0.308

30
C=CC[C@](N)(O)Cc1ccc(N)cc1 C11H16N2O
C 3.003 1.439 3.023
C 2.805 1.557 1.711
C 1.640 2.271 1.104
C 0.802 1.405 0.165
N 1.624 0.965 -0.940
O -0.264 2.264 -0.243
C 0.239 0.179 0.900
C -0.669 -0.656 0.042
C -2.033 -0.372 -0.060
C -2.869 -1.111 -0.888
C -2.362 -2.169 -1.643
N -3.183 -2.876 -2.524
C -1.002 -2.469 -1.541
C -0.176 -1.724 -0.711
H 2.308 1.865 3.735
H 3.865 0.921 3.418
H 3.511 1.116 1.018
H 1.987 3.125 0.516
H 0.984 2.661 1.882
H 1.901 1.770 -1.487
H 1.097 0.351 -1.549
H -0.862 1.741 -0.787
H 1.076 -0.419 1.257
H -0.305 0.547 1.771
H -2.451 0.433 0.532
H -3.922 -0.869 -0.947
H -2.868 -3.810 -2.724
H -4.159 -2.865 -2.279
H -0.592 -3.292 -2.113
H 0.874 -1.980 -0.639

C=CC[C@](N)(O)N(C)C, C6H14N2O

Harmonic vibrations (cm^-1): 66, 102, 120, 198, 224, 238, 258, 268, 320, 357, 393, 421, 450, 469, 514, 548, 582, 680, 750, 901, 912, 939, 947, 967, 1010, 1020, 1071, 1081, 1093, 1123, 1186, 1194, 1232, 1267, 1280, 1322, 1336, 1355, 1391, 1438, 1460, 1471, 1489, 1504, 1513, 1520, 1534, 1640, 1692, 2967, 2993, 3057, 3093, 3096, 3103, 3136, 3140, 3162, 3166, 3234, 3502, 3591, 3812
Zero-point energy: 538 kJ/mol
Entropy at 298.15 K (vibrations below 60 cm^-1 counted as 60): 414.6 J/(mol K)
Rotational constants (GHz): 2.378, 1.179, 1.053

23
C=CC[C@](N)(O)N(C)C C6H14N2O
C -2.046 -1.314 -2.086
C -1.239 -1.257 -1.027
C 0.200 -0.860 -1.098
C 0.510 0.422 -0.314
N -0.146 1.595 -0.859
O 1.908 0.610 -0.479
N 0.092 0.304 1.073
C 0.613 -0.886 1.732
C 0.437 1.476 1.872
H -1.684 -1.080 -3.080
H -3.082 -1.604 -1.991
H -1.637 -1.490 -0.046
H 0.483 -0.665 -2.133
H 0.847 -1.661 -0.740
H 0.035 1.637 -1.854
H -1.147 1.504 -0.734
H 2.082 1.533 -0.270
H 0.199 -1.792 1.297
H 0.310 -0.855 2.777
H 1.707 -0.942 1.691
H -0.050 1.388 2.840
H 1.519 1.558 2.045
H 0.089 2.380 1.384

C=CC[C@](N)(O)c1ccc([N+](=O)[O-])cc1, C10H12N2O3

Harmonic vibrations (cm^-1): 35, 44, 62, 85, 110, 158, 185, 237, 269, 281, 314, 343, 371, 411, 428, 431, 457, 480, 497, 538, 560, 613, 638, 682, 716, 755, 780, 857, 866, 879, 889, 904, 941, 954, 991, 995, 1003, 1030, 1035, 1072, 1111, 1128, 1133, 1146, 1196, 1202, 1260, 1296, 1320, 1328, 1345, 1374, 1388, 1390, 1433, 1457, 1484, 1530, 1584, 1647, 1654, 1667, 1689, 3047, 3106, 3141, 3157, 3204, 3218, 3234, 3236, 3237, 3497, 3584, 3760
Zero-point energy: 563 kJ/mol
Entropy at 298.15 K (vibrations below 60 cm^-1 counted as 60): 493.3 J/(mol K)
Rotational constants (GHz): 1.276, 0.304, 0.290

27
C=CC[C@](N)(O)c1ccc([N+](=O)[O-])cc1 C10H12N2O3
C -0.620 -2.612 2.534
C -0.078 -2.037 1.459
C 1.133 -1.161 1.506
C 0.785 0.326 1.317
N 1.998 1.093 1.429
O -0.127 0.724 2.334
C 0.197 0.567 -0.068
C 1.010 0.401 -1.193
C 0.501 0.584 -2.469
C -0.833 0.940 -2.603
N -1.380 1.142 -3.951
O -2.543 1.508 -4.043
O -0.639 0.932 -4.900
C -1.663 1.120 -1.510
C -1.136 0.928 -0.238
H -0.172 -2.501 3.514
H -1.509 -3.222 2.459
H -0.548 -2.172 0.491
H 1.844 -1.443 0.730
H 1.629 -1.259 2.474
H 2.370 0.988 2.364
H 1.790 2.075 1.297
H -0.721 -0.015 2.508
H 2.052 0.147 -1.061
H 1.113 0.463 -3.349
H -2.691 1.407 -1.661
H -1.760 1.078 0.630

C=CC[C@](N)(O)c1ccccc1, C10H13NO

Harmonic vibrations (cm^-1): 44, 61, 96, 145, 214, 230, 291, 315, 349, 369, 403, 422, 431, 462, 502, 565, 578, 626, 679, 714, 743, 788, 864, 886, 900, 940, 942, 949, 993, 996, 1007, 1018, 1031, 1050, 1069, 1095, 1124, 1147, 1173, 1198, 1203, 1259, 1296, 1325, 1326, 1350, 1377, 1390, 1456, 1480, 1483, 1530, 1631, 1651, 1665, 1688, 3045, 3105, 3140, 3158, 3180, 3188, 3197, 3205, 3214, 3235, 3494, 3581, 3768
Zero-point energy: 556 kJ/mol
Entropy at 298.15 K (vibrations below 60 cm^-1 counted as 60): 437.3 J/(mol K)
Rotational constants (GHz): 1.501, 0.667, 0.603

25
C=CC[C@](N)(O)c1ccccc1 C10H13NO
C 3.253 0.393 0.911
C 2.081 0.722 0.364
C 0.886 1.151 1.152
C -0.198 0.061 1.209
N -1.279 0.543 2.028
O 0.356 -1.108 1.807
C -0.741 -0.237 -0.182
C -1.472 0.744 -0.857
C -1.955 0.509 -2.137
C -1.716 -0.712 -2.761
C -0.996 -1.693 -2.093
C -0.510 -1.457 -0.809
H 4.087 0.067 0.307
H 3.408 0.461 1.981
H 1.956 0.645 -0.711
H 1.177 1.380 2.180
H 0.439 2.045 0.718
H -2.019 -0.148 2.049
H -0.947 0.656 2.978
H 1.258 -1.208 1.484
H -1.673 1.685 -0.363
H -2.522 1.276 -2.646
H -2.094 -0.897 -3.757
H -0.813 -2.648 -2.566
H 0.034 -2.229 -0.286

C=CC[C@H](N)O, C4H9NO

Harmonic vibrations (cm^-1): 93, 109, 231, 304, 356, 395, 440, 449, 533, 656, 876, 885, 933, 948, 992, 1028, 1053, 1114, 1123, 1232, 1269, 1294, 1324, 1352, 1377, 1457, 1473, 1484, 1672, 1692, 3020, 3043, 3101, 3141, 3149, 3238, 3504, 3590, 3789
Zero-point energy: 345 kJ/mol
Entropy at 298.15 K (vibrations below 60 cm^-1 counted as 60): 343.4 J/(mol K)
Rotational constants (GHz): 7.607, 2.131, 1.838

15
C=CC[C@H](N)O C4H9NO
C 2.134 -0.833 -0.616
C 1.356 0.247 -0.551
C 0.338 0.494 0.516
C -1.083 0.349 -0.019
N -2.031 0.642 1.012
O -1.296 -0.970 -0.517
H 2.095 -1.597 0.151
H 2.837 -0.973 -1.424
H 1.425 0.993 -1.336
H 0.468 -0.219 1.334
H 0.442 1.501 0.920
H -1.243 1.067 -0.830
H -1.948 -0.047 1.749
H -2.970 0.567 0.643
H -0.524 -1.222 -1.033

C=CCC[C@](N)(O)C(=O)OC, C7H13NO3

Harmonic vibrations (cm^-1): 37, 51, 65, 103, 141, 150, 165, 216, 254, 275, 308, 337, 365, 377, 424, 450, 491, 562, 609, 676, 787, 796, 839, 870, 937, 942, 958, 1010, 1024, 1042, 1069, 1083, 1169, 1185, 1189, 1221, 1247, 1252, 1291, 1319, 1332, 1335, 1403, 1459, 1465, 1478, 1495, 1498, 1499, 1507, 1664, 1695, 1778, 3022, 3047, 3069, 3097, 3117, 3138, 3147, 3153, 3187, 3236, 3497, 3583, 3751
Zero-point energy: 532 kJ/mol
Entropy at 298.15 K (vibrations below 60 cm^-1 counted as 60): 468.6 J/(mol K)
Rotational constants (GHz): 1.523, 0.683, 0.569

24
C=CCC[C@](N)(O)C(=O)OC C7H13NO3
C 0.670 -2.866 -2.557
C 0.618 -1.597 -2.157
C -0.046 -1.134 -0.899
C 0.947 -0.457 0.040
C 0.315 0.057 1.325
N 1.320 0.753 2.102
O -0.268 -1.038 1.999
C -0.795 1.083 1.073
O -1.815 1.098 1.723
O -0.507 1.951 0.113
C -1.503 2.962 -0.096
H 1.171 -3.149 -3.472
H 0.208 -3.654 -1.977
H 1.095 -0.832 -2.762
H -0.838 -0.424 -1.153
H -0.514 -1.977 -0.391
H 1.716 -1.177 0.332
H 1.442 0.375 -0.457
H 2.112 0.138 2.238
H 0.951 0.967 3.021
H -1.073 -0.709 2.417
H -1.126 3.576 -0.904
H -2.450 2.504 -0.366
H -1.632 3.550 0.808